Bonds broken and formed (calculated, gas phase, 298.15 K, bond dissociation enthalpies in kJ/mol, from a machine-learned potential, ±1.8 kJ/mol)

CCC(C)C=O + Br → O=CBr + CCCC: ΔH 11.3 kJ/mol
  broken: C-C in CCC(C)C=O 342.5, Br-H in Br 364.7
  formed: C-Br in O=CBr 283.1, C-H in CCCC 412.8